Calculated conformers of C[C@@]12N[C@H](NN)C[C@@H]1CCCN2COc1ccccn1 (gas phase, atoms numbered as in the SMILES, hydrogens last, machine-learned potential, ±0.1 kcal/mol)

conformer: shape, energy above the lowest (kcal/mol)
1: N3-C4-N5-N6 61°; C4-N5-N6-H27 166°; C11-N12-C13-O14 60°; N12-C13-O14-C15 180°; C13-O14-C15-C16 179°; C1 on C2 axial; N3 on C2 equatorial; C7 on C8 axial; C13 on N12 equatorial, 0.00
2: N3-C4-N5-N6 58°; C4-N5-N6-H27 92°; C11-N12-C13-O14 -77°; N12-C13-O14-C15 -78°; C13-O14-C15-C16 173°; C1 on C2 axial; N3 on C2 equatorial; C7 on C8 axial; C13 on N12 equatorial; hydrogen bond N3-H···N20 2.19 Å, 1.96
3: N3-C4-N5-N6 53°; C4-N5-N6-H27 -24°; C11-N12-C13-O14 -80°; N12-C13-O14-C15 -79°; C13-O14-C15-C16 173°; hydrogen bond N3-H···N20 2.06 Å, 5.58
4: N3-C4-N5-N6 -72°; C4-N5-N6-H27 79°; C11-N12-C13-O14 -164°; N12-C13-O14-C15 178°; C13-O14-C15-C16 179°; C1 on C2 axial; N3 on C2 equatorial; C7 on C8 axial; C13 on N12 equatorial, 6.78
5: N3-C4-N5-N6 61°; C4-N5-N6-H27 164°; C11-N12-C13-O14 179°; N12-C13-O14-C15 72°; C13-O14-C15-C16 -5°; C1 on C2 axial; N3 on C2 equatorial; C7 on C8 axial; C13 on N12 equatorial, 6.99